One bond to hydrogen stretched or pressed: calculated positions (Å) and forces (eV/Å, ±0.009); atoms in the order of the SMILES, hydrogens last

molecule	bond	relaxed length (Å)	length (Å)	force on H, away from its neighbour (eV/Å)	energy above the relaxed shape (eV)
C#CC[C@@H]1C(=O)N[C@@H]1N(C)C	C1–H12	1.062	1.274	-4.790	0.618

C#CC[C@@H]1C(=O)N[C@@H]1N(C)C

atom	x (Å)	y (Å)	z (Å)	Fx (eV/Å)	Fy (eV/Å)	Fz (eV/Å)
C1	2.487	1.567	2.199	1.241	1.629	4.430
C2	2.187	1.173	1.100	-0.020	-0.015	-0.060
C3	1.825	0.669	-0.224	-0.003	-0.001	-0.017
C4	1.215	-0.725	-0.194	0.016	-0.001	0.005
C5	1.155	-1.426	-1.559	0.023	-0.012	-0.026
O6	1.964	-1.765	-2.380	-0.024	0.007	0.021
N7	-0.206	-1.543	-1.486	-0.023	-0.004	-0.009
C8	-0.341	-0.905	-0.184	0.015	-0.015	0.004
N9	-1.125	0.306	-0.203	-0.031	0.029	0.001
C10	-1.248	0.823	1.154	-0.020	-0.015	-0.007
C11	-2.449	0.059	-0.754	0.012	-0.020	0.002
H12	2.812	1.994	3.354	-1.219	-1.604	-4.346
H13	2.724	0.626	-0.841	-0.007	-0.007	-0.002
H14	1.127	1.354	-0.706	0.006	-0.001	-0.001
H15	1.710	-1.358	0.540	0.000	0.003	0.002
H16	-0.848	-2.089	-2.037	0.012	0.002	0.002
H17	-0.698	-1.599	0.592	0.000	-0.005	-0.001
H18	-1.800	0.129	1.807	0.004	0.002	-0.006
H19	-0.265	0.992	1.585	0.021	0.007	0.009
H20	-1.782	1.770	1.130	-0.001	0.005	0.000
H21	-2.369	-0.261	-1.790	-0.001	0.003	0.001
H22	-3.003	-0.702	-0.183	-0.001	-0.001	0.002
H23	-3.021	0.984	-0.728	0.000	0.012	-0.002